# Conformers (computed, gas phase, atoms numbered as in the SMILES, hydrogens last, machine-learned potential, ±0.4 kJ/mol)

## NC(=O)[C@@H]1CCC[C@@H]1Br

| conformer | shape | relative energy (kJ/mol) |
| --- | --- | --- |
| 1 | H10-N1-C2-O3 14°; N1-C2-C4-C5 -149° | 0.00 |
| 2 | H10-N1-C2-O3 -168°; N1-C2-C4-C5 -6° | 1.98 |
| 3 | H10-N1-C2-O3 13°; N1-C2-C4-C5 169° | 3.51 |
| 4 | H10-N1-C2-O3 -10°; N1-C2-C4-C5 117° | 10.43 |

## NC(=O)[C@@H]1CCC[C@H]1Br

| conformer | shape | relative energy (kJ/mol) |
| --- | --- | --- |
| 1 | H10-N1-C2-O3 9°; N1-C2-C4-C5 -169° | 0.00 |
| 2 | H10-N1-C2-O3 170°; N1-C2-C4-C5 -163° | 3.03 |
| 3 | H10-N1-C2-O3 164°; N1-C2-C4-C5 58° | 17.89 |